Computed proton affinities (isolated molecules, 298.15 K, machine-learned potential, ±2 kJ/mol)

**O=C(Nc1cnccn1)c1cnc(S(=O)(=O)NC2CC2)[nH]1**

ion formed,atom,proton affinity (kJ/mol)
O=C(Nc1cnccn1)c1c[nH+]c(S(=O)(=O)NC2CC2)[nH]1,N,933
O=C(Nc1cncc[nH+]1)c1cnc(S(=O)(=O)NC2CC2)[nH]1,N,912
O=C(Nc1c[nH+]ccn1)c1cnc(S(=O)(=O)NC2CC2)[nH]1,N,906
O=S(=O)(NC1CC1)c1ncc(C(=[OH+])Nc2cnccn2)[nH]1,O,896
O=C(Nc1cnccn1)c1cnc(S(=O)(=[OH+])NC2CC2)[nH]1,O,821

**O=C(Cc1ccccc1)Nc1ccccc1**

ion formed,atom,proton affinity (kJ/mol)
[OH+]=C(Cc1ccccc1)Nc1ccccc1,O,907

**C=CC(=O)OCc1cccs1**

ion formed,atom,proton affinity (kJ/mol)
C=CC(=[OH+])OCc1cccs1,O,850
C=CC(=O)[OH+]Cc1cccs1,O,770

**NC(=O)C1CCN(S)CC1**

ion formed,atom,proton affinity (kJ/mol)
NC(=O)C1CCN([SH2+])CC1,S,805

**O=C(NC1CCc2nn[nH]c21)c1cc(O)[nH]n1**

ion formed,atom,proton affinity (kJ/mol)
O=C(NC1CCc2[nH+]n[nH]c21)c1cc(O)[nH]n1,N,965
O=C(NC1CCc2n[nH+][nH]c21)c1cc(O)[nH]n1,N,928
Oc1cc(C(=[OH+])NC2CCc3nn[nH]c32)n[nH]1,O,893
O=C(NC1CCc2nn[nH]c21)c1cc(O)[nH][nH+]1,N,876

**Clc1ccc(-c2ccno2)cc1**

ion formed,atom,proton affinity (kJ/mol)
Clc1ccc(-c2cc[nH+]o2)cc1,N,875

**CC(=O)Nc1ncccc1C1CC1**

ion formed,atom,proton affinity (kJ/mol)
CC(=O)Nc1[nH+]cccc1C1CC1,N,992
CC(=[OH+])Nc1ncccc1C1CC1,O,965

**C=CCSC=Cc1ccc(N)cc1**

ion formed,atom,proton affinity (kJ/mol)
C=CCSC=Cc1ccc([NH3+])cc1,N,896
C=CC[SH+]C=Cc1ccc(N)cc1,S,884

**CC1CCCC(C(C)(C)C)O1**

ion formed,atom,proton affinity (kJ/mol)
CC1CCCC(C(C)(C)C)[OH+]1,O,863

**CS(=O)c1cccc(C=Cc2ccncc2)c1**

ion formed,atom,proton affinity (kJ/mol)
CS(=O)c1cccc(C=Cc2cc[nH+]cc2)c1,N,966
CS(=[OH+])c1cccc(C=Cc2ccncc2)c1,O,914